**Computed proton affinities (isolated molecules, 298.15 K, from a machine-learned potential, ±0.03 eV)**

NC(=O)c1cc2cccc(S)c2[nH]1

ion formed                      atom  proton affinity (eV)
NC(=[OH+])c1cc2cccc(S)c2[nH]1   O     9.130
NC(=O)c1cc2cccc([SH2+])c2[nH]1  S     8.260

NC(=O)c1cc2cccc([N+](=O)[O-])c2[nH]1

ion formed                                atom  proton affinity (eV)
NC(=[OH+])c1cc2cccc([N+](=O)[O-])c2[nH]1  O     8.960

NC(=O)c1cccc2cc(Br)[nH]c12

ion formed                      atom  proton affinity (eV)
NC(=[OH+])c1cccc2cc(Br)[nH]c12  O     9.032

NC(=O)c1cccc2cc(C(F)(F)F)[nH]c12

ion formed                            atom  proton affinity (eV)
NC(=[OH+])c1cccc2cc(C(F)(F)F)[nH]c12  O     8.909